# Electron affinities of radicals, calculated (gas phase, 298.15 K, ±0.5 kcal/mol)

{"radical": "[NH]C1CC(=O)NC1=O", "anion": "[NH-]C1CC(=O)NC1=O", "electron_affinity_kcal_per_mol": 39.1}
{"radical": "N[C]1CC(=O)NC1=O", "anion": "N[C-]1CC(=O)NC1=O", "electron_affinity_kcal_per_mol": 33.8}
{"radical": "NC1[CH]C(=O)NC1=O", "anion": "NC1[CH-]C(=O)NC1=O", "electron_affinity_kcal_per_mol": 54.3}
{"radical": "[NH]N1CCN(O)CC1", "anion": "[NH-]N1CCN(O)CC1", "electron_affinity_kcal_per_mol": 7.8}
{"radical": "NN1CCN([O])CC1", "anion": "NN1CCN([O-])CC1", "electron_affinity_kcal_per_mol": 16.5}